## Reaction enthalpies from bond strengths (computed, gas phase, 298.15 K, bond dissociation enthalpies in kcal/mol, from a machine-learned potential, ±0.5 kcal/mol)

CC=NCSC + [H][H] → CS + CC=NC: ΔH -9.6 kcal/mol
  broken: S-C in CC=NCSC 61.5, H-H in [H][H] 104.1
  formed: S-H in CS 86.1, C-H in CC=NC 89.1

CC=NC[N+](=O)[O-] + C → CC + C=NC[N+](=O)[O-]: ΔH 9.8 kcal/mol
  broken: C-C in CC=NC[N+](=O)[O-] 93.5, C-H in C 104.7
  formed: C-C in CC 90.0, C-H in C=NC[N+](=O)[O-] 98.4

CCC=NCC#N + ClCl → CC(Cl)C=NCC#N + Cl: ΔH -28.9 kcal/mol
  broken: C-H in CCC=NCC#N 87.5, Cl-Cl in ClCl 57.8
  formed: C-Cl in CC(Cl)C=NCC#N 71.2, H-Cl in Cl 103.0